# Vibrations, computed (isolated molecules, harmonic)

## c1cc(N[C@H]2CC[C@H]3NCN[C@H]3CC2)c2cccnc2c1, C17H22N4

Frequencies (harmonic, cm-1): 28, 41, 46, 81, 110, 131, 163, 188, 221, 245, 267, 280, 308, 340, 356, 368, 413, 423, 442, 459, 477, 490, 519, 537, 572, 583, 609, 635, 670, 677, 709, 750, 751, 759, 803, 806, 814, 820, 835, 877, 886, 892, 894, 909, 916, 962, 964, 986, 986, 993, 1022, 1026, 1035, 1068, 1071, 1076, 1097, 1101, 1122, 1136, 1158, 1164, 1169, 1173, 1195, 1206, 1227, 1258, 1267, 1269, 1276, 1286, 1305, 1319, 1339, 1350, 1353, 1358, 1363, 1382, 1386, 1394, 1401, 1406, 1412, 1420, 1436, 1444, 1462, 1477, 1483, 1494, 1496, 1498, 1513, 1515, 1518, 1557, 1623, 1638, 1662, 2962, 3015, 3016, 3024, 3027, 3032, 3044, 3052, 3058, 3069, 3080, 3087, 3127, 3163, 3186, 3187, 3209, 3211, 3218, 3492, 3510, 3589
Zero-point energy: 10.213 eV
Entropy at 298.15 K (vibrations below 60 cm^-1 counted as 60): 546.3 J/(mol K)
Rotational constants (GHz): 0.800, 0.138, 0.128

## c1cc(N[C@H]2CCC[C@@H]3CC[C@@H]32)c[nH]1, C12H18N2

Frequencies (harmonic, cm-1): 38, 54, 76, 139, 179, 221, 259, 281, 338, 349, 368, 393, 445, 451, 532, 595, 622, 628, 638, 656, 681, 737, 753, 759, 816, 836, 879, 894, 900, 908, 918, 944, 962, 982, 997, 1014, 1062, 1074, 1081, 1087, 1094, 1135, 1147, 1165, 1170, 1186, 1217, 1232, 1238, 1258, 1260, 1273, 1279, 1312, 1314, 1326, 1338, 1366, 1377, 1383, 1396, 1400, 1428, 1484, 1487, 1488, 1494, 1500, 1503, 1511, 1547, 1632, 3004, 3014, 3015, 3021, 3039, 3051, 3060, 3062, 3066, 3078, 3084, 3113, 3127, 3244, 3271, 3275, 3555, 3706
Zero-point energy: 7.766 eV
Entropy at 298.15 K (vibrations below 60 cm^-1 counted as 60): 456.4 J/(mol K)
Rotational constants (GHz): 1.565, 0.378, 0.347